# Calculated heats of reaction (gas phase, 298.15 K, ±1 kcal/mol)

reaction: type; heat of reaction (kcal/mol); ΔG (kcal/mol)
- O=C(O)N(Cc1ccccc1)c1ccc(Cl)cc1 + C → CN(C(=O)O)c1ccc(Cl)cc1 + Cc1ccccc1: exchange of groups with methane; 5.3; 1.8
- O=C(O)N(Cc1ccccc1)c1ccc(F)cc1 + CN → CNC(=O)N(Cc1ccccc1)c1ccc(F)cc1 + O: condensation of the acid with methylamine; -6.3; -5.4